Relaxed molecules: calculated positions (Å); atoms in no particular order

| atom | x (Å) | y (Å) | z (Å) |
| --- | --- | --- | --- |
| H1 | -3.009 | -2.280 | -0.877 |
| C2 | 0.485 | -0.196 | 1.396 |
| C3 | 0.333 | -1.004 | 0.123 |
| F4 | -0.384 | 2.055 | -1.104 |
| C5 | -0.970 | -1.497 | -0.270 |
| H6 | 0.470 | -0.237 | 2.467 |
| F7 | 1.736 | 1.717 | -1.273 |
| C8 | 0.716 | 1.758 | -0.412 |
| H9 | 1.164 | -1.623 | -0.195 |
| C10 | 0.568 | 0.469 | 0.294 |
| F11 | 0.946 | 2.754 | 0.443 |
| C12 | -2.055 | -1.915 | -0.591 |

Bonds of each atom but hydrogen, with their lengths:
C2: C3 1.515, H6 1.072, C10 1.290
C3: C2 1.515, C5 1.448, H9 1.084, C10 1.501
F4: C8 1.333
C5: C3 1.448, C12 1.206
F7: C8 1.335
C8: F4 1.333, F7 1.335, C10 1.477, F11 1.333
C10: C2 1.290, C3 1.501, C8 1.477
F11: C8 1.333
C12: H1 1.061, C5 1.206

Double bond: C2=C10
Triple bond: C5#C12

SMILES: C#C[C@@H]1C=C1C(F)(F)F

Atoms in the order of the SMILES: C12, C5, C3, C2, C10, C8, F7, F11, F4


| atom | x (Å) | y (Å) | z (Å) |
| --- | --- | --- | --- |
| C1 | -0.762 | 0.186 | 0.626 |
| C2 | 0.534 | 0.915 | 0.948 |
| H3 | -1.545 | -1.677 | -0.131 |
| H4 | 0.008 | -1.846 | 0.735 |
| H5 | 0.487 | 4.365 | 1.292 |
| C6 | 0.071 | -2.865 | -1.937 |
| H7 | -0.995 | -3.079 | -1.986 |
| S8 | 0.292 | -1.135 | -1.518 |
| C9 | 0.707 | 3.388 | 0.888 |
| H10 | 0.530 | -3.018 | -2.910 |
| Cl11 | 1.475 | -0.033 | 2.168 |
| H12 | 0.565 | -3.483 | -1.189 |
| C13 | 0.287 | 2.280 | 1.494 |
| C14 | -0.577 | -1.215 | 0.066 |
| H15 | -0.278 | 2.330 | 2.417 |
| H16 | 1.178 | 0.971 | 0.073 |
| H17 | -1.300 | 0.791 | -0.107 |
| H18 | 1.276 | 3.342 | -0.031 |
| O19 | -0.577 | -0.348 | -2.428 |
| H20 | -1.373 | 0.133 | 1.527 |

Bonds of each atom but hydrogen, with their lengths:
C1: C2 1.521, C14 1.520, H17 1.092, H20 1.090
C2: C1 1.521, Cl11 1.809, C13 1.491, H16 1.088
C6: H7 1.088, S8 1.794, H10 1.087, H12 1.089
S8: C6 1.794, C14 1.808, O19 1.484
C9: H5 1.080, C13 1.331, H18 1.082
Cl11: C2 1.809
C13: C2 1.491, C9 1.331, H15 1.083
C14: C1 1.520, H3 1.091, H4 1.090, S8 1.808
O19: S8 1.484

Double bonds: S8=O19, C9=C13

C2 [C@@H]: H16, Cl11, C1 clockwise seen from C13

SMILES: C=C[C@@H](Cl)CC[S@@](C)=O

Atoms in the order of the SMILES: C9, C13, C2, Cl11, C1, C14, S8, C6, O19


| atom | x (Å) | y (Å) | z (Å) |
| --- | --- | --- | --- |
| C1 | 2.794 | 0.334 | 2.472 |
| C2 | -3.839 | -0.082 | -1.947 |
| C3 | 1.598 | 0.284 | -0.026 |
| C4 | -0.955 | -2.310 | -1.028 |
| H5 | 2.448 | 2.807 | 1.000 |
| H6 | 0.689 | 3.044 | 0.918 |
| H7 | -1.280 | -0.706 | -2.509 |
| H8 | 1.138 | -0.704 | -1.810 |
| C9 | -0.522 | -0.991 | -0.447 |
| H10 | -1.554 | -2.957 | -0.405 |
| C11 | 0.799 | -0.459 | -0.806 |
| H12 | 1.505 | 3.059 | 2.483 |
| H13 | 2.876 | -0.750 | 2.526 |
| H14 | -0.262 | -2.817 | -1.683 |
| C15 | -2.979 | -0.732 | -1.161 |
| C16 | 1.497 | 2.599 | 1.495 |
| H17 | 2.809 | 0.729 | 3.488 |
| H18 | -3.551 | 0.255 | -2.934 |
| H19 | -4.848 | 0.124 | -1.623 |
| H20 | -3.298 | -1.059 | -0.177 |
| P21 | 1.203 | 0.792 | 1.671 |
| H22 | 3.652 | 0.731 | 1.926 |
| C23 | -1.591 | -1.045 | -1.529 |
| H24 | -0.874 | -0.758 | 0.548 |
| H25 | 2.551 | 0.610 | -0.437 |

Bonds of each atom but hydrogen, with their lengths:
C1: H13 1.088, H17 1.090, P21 1.839, H22 1.092
C2: C15 1.334, H18 1.082, H19 1.080
C3: C11 1.341, P21 1.815, H25 1.088
C4: C9 1.505, H10 1.080, H14 1.080, C23 1.502
C9: C4 1.505, C11 1.469, C23 1.522, H24 1.081
C11: C3 1.341, H8 1.088, C9 1.469
C15: C2 1.334, H20 1.085, C23 1.470
C16: H5 1.092, H6 1.088, H12 1.090, P21 1.839
P21: C1 1.839, C3 1.815, C16 1.839
C23: C4 1.502, H7 1.083, C9 1.522, C15 1.470

Double bonds: C2=C15, C3=C11

C11=C3 Z: C9 and P21 on the same side

SMILES: C=C[C@@H]1C[C@H]1/C=C\P(C)C

Atoms in the order of the SMILES: C2, C15, C23, C4, C9, C11, C3, P21, C16, C1


| atom | x (Å) | y (Å) | z (Å) |
| --- | --- | --- | --- |
| C1 | -1.466 | 0.145 | 1.014 |
| H2 | 0.440 | 1.193 | -0.633 |
| H3 | 2.216 | -2.640 | 1.739 |
| H4 | -1.853 | 1.200 | -1.576 |
| C5 | -0.510 | -0.940 | 0.593 |
| H6 | -2.329 | 0.169 | 0.352 |
| H7 | -2.049 | 2.892 | -1.112 |
| H8 | 0.028 | 1.509 | 1.751 |
| H9 | 0.220 | -3.012 | -2.014 |
| H10 | 1.336 | 3.168 | 0.578 |
| O11 | 2.100 | -4.438 | -1.682 |
| H12 | -0.859 | 2.438 | -2.333 |
| C13 | -0.785 | 1.512 | 1.026 |
| H14 | -0.085 | 4.103 | 0.108 |
| N15 | 2.243 | -3.938 | -0.575 |
| H16 | 1.038 | 3.522 | -1.124 |
| C17 | -0.249 | 1.988 | -0.322 |
| H18 | -1.402 | -1.250 | -1.334 |
| H19 | -1.836 | -0.063 | 2.018 |
| C20 | 0.514 | -1.340 | 1.456 |
| C21 | -1.320 | 2.133 | -1.394 |
| C22 | 1.424 | -2.318 | 1.082 |
| Br23 | -2.059 | 2.801 | 1.787 |
| O24 | 3.121 | -4.242 | 0.219 |
| C25 | 0.288 | -2.530 | -1.051 |
| C26 | 0.558 | 3.271 | -0.179 |
| H27 | 0.595 | -0.886 | 2.435 |
| C28 | -0.610 | -1.546 | -0.659 |
| C29 | 1.292 | -2.897 | -0.171 |

Bonds of each atom but hydrogen, with their lengths:
C1: C5 1.506, H6 1.088, C13 1.527, H19 1.090
C5: C1 1.506, C20 1.398, C28 1.395
O11: N15 1.223
C13: C1 1.527, H8 1.089, C17 1.527, Br23 1.966
N15: O11 1.223, O24 1.222, C29 1.467
C17: H2 1.097, C13 1.527, C21 1.522, C26 1.522
C20: C5 1.398, C22 1.387, H27 1.082
C21: H4 1.090, H7 1.090, H12 1.090, C17 1.522
C22: H3 1.078, C20 1.387, C29 1.387
Br23: C13 1.966
O24: N15 1.222
C25: H9 1.079, C28 1.389, C29 1.385
C26: H10 1.090, H14 1.090, H16 1.089, C17 1.522
C28: C5 1.395, H18 1.082, C25 1.389
C29: N15 1.467, C22 1.387, C25 1.385

Double bond: N15=O24
Aromatic bonds: C5:C20, C5:C28, C20:C22, C22:C29, C25:C28, C25:C29

C13 [C@@H]: H8, Br23, C1 clockwise seen from C17

SMILES: CC(C)[C@@H](Br)Cc1ccc([N+](=O)[O-])cc1

Atoms in the order of the SMILES: C26, C17, C21, C13, Br23, C1, C5, C20, C22, C29, N15, O24, O11, C25, C28